## Enthalpies of homolysis of ONC1CCCN1, calculated (gas phase, 298.15 K, ±1.8 kJ/mol)

bond: radicals formed; enthalpy of homolysis (kJ/mol)
N-O: [OH] (hydroxyl radical) + [NH]C1CCCN1; 266.2
C-N: [NH]O + [CH]1CCCN1; 279.1
O-H: [O]NC1CCCN1 + [H] (hydrogen atom); 319.5
N-H: O[N]C1CCCN1 + [H] (hydrogen atom); 336.2
C-H: ONC1CC[CH]N1 + [H] (hydrogen atom); 379.3
C-H: ON[C]1CCCN1 + [H] (hydrogen atom); 384.9
N-H: ONC1CCC[N]1 + [H] (hydrogen atom); 397.5
C-H: ONC1C[CH]CN1 + [H] (hydrogen atom); 406.6
C-H: ONC1[CH]CCN1 + [H] (hydrogen atom); 410.1